# Computed geometry and vibrations (gas phase, Å, at the energy minimum)

## C[S@@](=O)[C@@H]1CCC=C1c1ccc(Cl)cc1, C12H13ClOS

28
C[S@@](=O)[C@@H]1CCC=C1c1ccc(Cl)cc1
H -0.5332 1.8750 -2.0972
H 0.7171 -3.9041 -0.6939
H 0.3325 -1.0208 2.6066
C -1.4688 -0.8157 -1.4554
C 0.5395 -1.7639 -0.5453
H -2.8680 -2.2166 -2.2996
C 0.6769 3.0359 -0.5461
H -0.0714 3.6604 -0.0510
C -0.5687 -0.4249 2.4721
C 0.2405 0.7118 -0.4681
H -1.1602 -0.7875 1.6342
C -1.9118 -2.0808 -1.8167
H -2.0968 0.0429 -1.6503
C 0.1107 -3.0352 -0.9027
H 2.6118 2.2330 -0.0123
H 1.7505 0.2893 1.1061
S -0.0982 1.2874 2.2134
C 0.0294 1.8343 -1.1745
O 0.7722 1.6482 3.3598
C -1.1147 -3.1834 -1.5381
H 1.1876 3.6650 -1.2741
C 1.0250 1.0365 0.7816
Cl -1.6601 -4.7641 -1.9817
C 1.6463 2.4017 0.4645
H -1.1602 -0.4338 3.3843
H 1.4975 -1.6523 -0.0561
C -0.2361 -0.6343 -0.8211
H 1.8106 2.9959 1.3615

Frequencies (harmonic, cm-1): 38, 44, 52, 101, 116, 135, 202, 226, 237, 266, 274, 293, 326, 352, 376, 415, 452, 491, 514, 560, 635, 653, 703, 728, 736, 758, 825, 843, 852, 871, 887, 932, 948, 954, 966, 982, 985, 1004, 1034, 1049, 1064, 1104, 1122, 1123, 1156, 1197, 1205, 1233, 1253, 1282, 1303, 1319, 1328, 1332, 1337, 1361, 1430, 1452, 1471, 1488, 1505, 1530, 1608, 1641, 1668, 3034, 3043, 3061, 3075, 3093, 3123, 3149, 3159, 3187, 3189, 3195, 3212, 3213
Zero-point energy: 581 kJ/mol
Entropy at 298.15 K (vibrations below 60 cm^-1 counted as 60): 502.5 J/(mol K)
Rotational constants (GHz): 1.047, 0.241, 0.214

## C[S@@](=O)[C@@H]1CCC=C1c1ccc(F)cc1, C12H13FOS

28
C[S@@](=O)[C@@H]1CCC=C1c1ccc(F)cc1
C -0.0699 -1.3102 -2.2050
F -4.2225 2.6437 -0.6759
C -3.0950 2.0015 -0.3335
H -0.9449 -1.0049 -1.6352
C 0.7783 -0.4800 1.9767
C 0.4713 -0.0311 0.7493
C 1.5796 -0.3848 -0.2152
H 2.0199 -2.2280 2.0619
H 2.7097 -0.8460 2.8955
H 3.3118 0.2506 0.8687
H -4.1122 0.7268 1.0455
H -1.8988 3.1631 -1.6687
H -0.3210 -2.1300 -2.8735
H 0.1885 1.9727 -1.0491
C -0.7669 0.6655 0.3658
H -2.0292 -0.4857 1.6646
C 2.1271 -1.1407 2.0237
C -0.7464 1.6905 -0.5846
C -1.9067 2.3673 -0.9388
H 0.3414 -0.4778 -2.7739
H 3.4576 -1.4007 0.2670
C -3.1613 0.9892 0.6067
O 2.3780 -2.2236 -1.9678
C 2.7695 -0.6806 0.7053
S 1.2006 -1.9450 -1.1084
C -1.9910 0.3240 0.9493
H 0.1344 -0.3773 2.8396
H 1.7980 0.3516 -0.9899

Frequencies (harmonic, cm-1): 40, 46, 56, 104, 126, 150, 210, 226, 253, 272, 296, 320, 354, 382, 407, 422, 468, 506, 558, 598, 637, 656, 703, 733, 758, 818, 831, 834, 857, 874, 888, 933, 948, 954, 961, 979, 984, 1005, 1033, 1049, 1064, 1104, 1113, 1156, 1177, 1204, 1233, 1253, 1268, 1283, 1310, 1319, 1327, 1332, 1337, 1362, 1439, 1452, 1471, 1488, 1505, 1550, 1632, 1653, 1672, 3034, 3043, 3061, 3073, 3093, 3123, 3150, 3159, 3188, 3191, 3194, 3216, 3217
Zero-point energy: 584 kJ/mol
Entropy at 298.15 K (vibrations below 60 cm^-1 counted as 60): 492.4 J/(mol K)
Rotational constants (GHz): 1.057, 0.313, 0.270

## C[S@@](=O)[C@H]1CCC=C1c1ccc(F)cc1, C12H13FOS

28
C[S@@](=O)[C@H]1CCC=C1c1ccc(F)cc1
H 0.2209 2.4484 -2.4643
C 0.6310 0.7088 -1.2676
S 1.1938 -0.9515 -1.8287
C -0.2663 0.6462 -0.0587
C -0.3293 -0.7522 3.4494
C 0.1812 0.1145 1.2372
C -1.6264 1.5173 -1.8001
H -0.2191 -2.7190 -2.4064
C -1.4934 1.0947 -0.3677
H -0.8837 -1.8225 -1.0136
C -0.1844 1.4463 -2.3398
H -2.0446 2.5202 -1.8901
C 1.0289 -0.8835 3.6871
C -0.7428 -0.2561 2.2233
H -1.0308 -1.1579 -2.6783
H -2.3182 1.1460 0.3297
H -1.8016 -0.1689 2.0251
C -0.4145 -1.7337 -1.9909
H 1.5824 1.2055 -1.0687
H -1.0374 -1.0447 4.2101
H -0.0974 0.9496 -3.3058
H 3.0245 -0.6645 2.9619
H 2.2814 0.2182 0.7751
C 1.5414 -0.0448 1.5172
C 1.9747 -0.5407 2.7421
H -2.3059 0.8508 -2.3376
O 1.7015 -0.7563 -3.2101
F 1.4345 -1.3701 4.8701

Frequencies (harmonic, cm-1): 26, 37, 59, 110, 126, 156, 196, 228, 233, 263, 293, 325, 340, 384, 419, 443, 483, 489, 544, 599, 644, 659, 703, 729, 741, 810, 825, 827, 848, 872, 882, 939, 947, 952, 959, 975, 994, 1013, 1033, 1046, 1084, 1106, 1118, 1172, 1182, 1216, 1254, 1265, 1272, 1282, 1318, 1321, 1329, 1331, 1336, 1364, 1444, 1451, 1469, 1494, 1516, 1553, 1633, 1656, 1672, 3030, 3048, 3057, 3070, 3077, 3116, 3156, 3158, 3190, 3198, 3200, 3217, 3219
Zero-point energy: 585 kJ/mol
Entropy at 298.15 K (vibrations below 60 cm^-1 counted as 60): 492.8 J/(mol K)
Rotational constants (GHz): 1.047, 0.314, 0.272

## CSC1=CCC[C@@H]1C#N, C7H9NS

18
CSC1=CCC[C@@H]1C#N
C 1.5495 1.9409 1.4452
H 2.3285 2.6668 1.6646
H 0.0739 -2.4009 -1.0147
C -0.6404 -1.7317 -0.5381
H 1.0705 -1.2237 0.7546
N -1.3020 -0.0063 2.4208
C -0.6490 -0.3435 1.5274
H 1.7021 1.0630 2.0671
H -0.3813 1.1224 -2.3920
C -1.2814 -0.8282 -1.6025
H -1.3479 -1.3247 -2.5696
C 0.1543 -0.7712 0.3750
H 0.5762 2.3771 1.6513
C -0.3695 0.3664 -1.6205
S 1.7314 1.5499 -0.3083
H -2.2945 -0.5280 -1.3233
C 0.4375 0.4026 -0.5540
H -1.3580 -2.3309 0.0171

Frequencies (harmonic, cm-1): 50, 88, 126, 181, 198, 223, 263, 309, 397, 449, 518, 629, 684, 730, 810, 840, 868, 917, 937, 973, 987, 1002, 1046, 1062, 1091, 1184, 1225, 1252, 1287, 1322, 1347, 1355, 1364, 1478, 1487, 1488, 1505, 1648, 2285, 3037, 3056, 3070, 3080, 3094, 3133, 3150, 3157, 3211
Zero-point energy: 380 kJ/mol
Entropy at 298.15 K (vibrations below 60 cm^-1 counted as 60): 400.5 J/(mol K)
Rotational constants (GHz): 1.878, 1.273, 0.856

## CSC1=CCC[C@@H]1C(=O)O, C7H10O2S

20
CSC1=CCC[C@@H]1C(=O)O
C -1.2040 1.2867 -0.9738
C -0.2084 1.2285 0.1954
O 1.6111 1.7572 -1.3034
H -0.9756 2.0986 -1.6599
O 1.8299 2.2264 0.8771
C -0.6116 -0.9791 -0.5469
C -1.1413 -0.0958 -1.6434
H -2.2000 1.4484 -0.5643
H -0.5469 1.7711 1.0776
H -0.4750 -2.8898 1.6656
S 0.6672 -0.7915 1.9356
H 2.7014 2.4898 0.5547
C 0.5633 -2.5727 1.7365
H -0.4585 -0.0927 -2.4953
H 1.0149 -3.0097 2.6232
C -0.1031 -0.2653 0.4662
H -2.1171 -0.4190 -2.0059
H 1.1142 -2.8926 0.8548
H -0.6146 -2.0572 -0.6032
C 1.1540 1.7585 -0.1904

Frequencies (harmonic, cm-1): 39, 74, 78, 141, 195, 207, 250, 264, 326, 387, 486, 492, 600, 624, 711, 747, 761, 799, 824, 891, 906, 946, 977, 982, 1009, 1055, 1066, 1088, 1157, 1193, 1239, 1266, 1296, 1303, 1334, 1352, 1358, 1412, 1474, 1483, 1492, 1503, 1642, 1811, 3043, 3045, 3068, 3084, 3088, 3132, 3134, 3152, 3212, 3766
Zero-point energy: 424 kJ/mol
Entropy at 298.15 K (vibrations below 60 cm^-1 counted as 60): 422.6 J/(mol K)
Rotational constants (GHz): 1.552, 0.986, 0.697

## CSC1=CCC[C@@H]1CC(=O)O, C8H12O2S

23
CSC1=CCC[C@@H]1CC(=O)O
S 1.8765 0.1213 1.6492
H 3.6295 1.3686 0.5800
H 0.5534 0.6160 -2.9794
C 1.0034 0.1458 0.1446
H 1.8306 1.7774 -0.9936
H 2.4003 2.4417 1.2985
C -0.3813 -0.7647 -1.5527
O -2.3707 -2.5455 0.3374
C 2.9726 1.5264 1.4324
O -3.6027 -0.9132 1.2473
C 0.1199 0.6259 -1.9794
H -1.0748 -0.2619 1.8327
H -0.6880 1.3637 -1.9934
C -2.4549 -1.4165 0.7445
H -1.7303 0.5528 0.4342
C -0.1320 -0.8401 -0.0358
H -4.2494 -1.6290 1.2075
C 1.1294 0.9604 -0.9119
H 3.5684 1.6002 2.3381
H 0.1506 -1.8471 0.2720
H -1.4239 -0.9468 -1.8092
C -1.3435 -0.4062 0.7835
H 0.2167 -1.5293 -2.0465

Frequencies (harmonic, cm-1): 35, 61, 65, 107, 140, 176, 197, 219, 251, 307, 367, 465, 471, 527, 572, 638, 657, 680, 747, 795, 833, 858, 896, 923, 939, 966, 976, 997, 1021, 1063, 1097, 1104, 1155, 1176, 1234, 1237, 1264, 1293, 1320, 1332, 1353, 1359, 1365, 1424, 1464, 1473, 1492, 1492, 1509, 1642, 1815, 3018, 3046, 3047, 3063, 3075, 3080, 3094, 3116, 3135, 3152, 3209, 3768
Zero-point energy: 499 kJ/mol
Entropy at 298.15 K (vibrations below 60 cm^-1 counted as 60): 453.1 J/(mol K)
Rotational constants (GHz): 1.575, 0.555, 0.461